Conformers, computed (gas phase, atoms numbered as in the SMILES, hydrogens last, ±0.004 eV)

**C=C[C@@H]1CSC[C@H](Cl)[C@@H](Cl)C1**

{"conformer": "1", "shape": "C1-C2-C3-C4 1°", "relative_energy_ev": 0.000}
{"conformer": "2", "shape": "C1-C2-C3-C4 -127°", "relative_energy_ev": 0.000}
{"conformer": "3", "shape": "C1-C2-C3-C4 -115°", "relative_energy_ev": 0.002}
{"conformer": "4", "shape": "C1-C2-C3-C4 127°", "relative_energy_ev": 0.002}
{"conformer": "5", "shape": "C1-C2-C3-C4 -119°", "relative_energy_ev": 0.019}

**C=C[C@@H]1CSC[C@H](Cl)[C@H](Cl)C1**

{"conformer": "1", "shape": "C1-C2-C3-C4 -114°", "relative_energy_ev": 0.000}
{"conformer": "2", "shape": "C1-C2-C3-C4 -113°", "relative_energy_ev": 0.000}
{"conformer": "3", "shape": "C1-C2-C3-C4 117°", "relative_energy_ev": 0.015}
{"conformer": "4", "shape": "C1-C2-C3-C4 4°", "relative_energy_ev": 0.025}
{"conformer": "5", "shape": "C1-C2-C3-C4 -120°", "relative_energy_ev": 0.040}